Calculated geometry and vibrations (isolated molecules, Å, at the energy minimum):

**N#Cc1ccc(COCCN)cc1, C10H12N2O**

25
N#Cc1ccc(COCCN)cc1
C 1.8401 3.9957 -1.1082
H 1.2339 -2.1282 -0.4623
H 1.6563 -1.7064 1.1983
N 2.0222 5.0998 -1.4075
C 1.1697 -0.0312 -0.0326
N -2.9105 -0.8562 1.3272
C -1.2829 -1.8209 -0.1851
C 2.2451 0.3113 -0.8515
O -0.3151 -1.7640 0.8514
H -3.8470 -0.9181 1.7013
C 0.9762 -1.4733 0.3784
C 0.3134 0.9680 0.4237
H -3.3869 -2.0436 -0.3179
H -2.6406 -2.9610 0.9938
H -1.2744 -0.8935 -0.7647
H 3.3102 1.8968 -1.8371
C 1.6149 2.6279 -0.7400
H -2.2779 -0.8762 2.1165
C 2.4767 1.6318 -1.2034
H -0.1369 3.0683 0.4180
H -0.5356 0.7033 1.0376
H -1.0579 -2.6594 -0.8534
C 0.5303 2.2929 0.0711
H 2.9071 -0.4622 -1.2195
C -2.6305 -2.0015 0.4658

Frequencies (harmonic, cm-1): 30, 44, 70, 109, 126, 172, 233, 245, 259, 302, 317, 398, 408, 430, 483, 547, 552, 592, 653, 707, 730, 825, 839, 847, 863, 883, 925, 974, 996, 1007, 1039, 1056, 1110, 1129, 1137, 1168, 1196, 1208, 1220, 1233, 1272, 1304, 1316, 1335, 1354, 1392, 1412, 1443, 1454, 1493, 1506, 1517, 1547, 1614, 1653, 1661, 2280, 2997, 3000, 3004, 3056, 3080, 3089, 3176, 3200, 3209, 3213, 3511, 3596
Zero-point energy: 129.7 kcal/mol
Entropy at 298.15 K (vibrations below 60 cm^-1 counted as 60): 464.1 J/(mol K)
Rotational constants (GHz): 1.770, 0.373, 0.323

**N#Cc1ccc(COCO)cc1, C9H9NO2**

21
N#Cc1ccc(COCO)cc1
C -0.8063 -0.0648 -1.6841
C -0.3477 0.0862 2.5826
C -0.4122 -1.1480 1.9382
C -0.5537 -1.1919 0.5566
C -0.4253 1.2712 1.8444
C 1.4516 0.2204 -2.2893
H 1.7369 0.0107 -1.2577
H -0.7512 -1.0963 -2.0351
H 1.4550 -0.8266 -3.9061
C -0.1944 0.1404 4.0080
C -0.5707 1.2122 0.4683
H -0.3732 2.2217 2.3547
H 2.0905 0.9944 -2.7104
H -0.3416 -2.0581 2.5158
N -0.0699 0.1826 5.1586
C -0.6394 -0.0188 -0.1871
H -0.6234 2.1238 -0.1108
O 0.1512 0.7399 -2.3605
H -0.5885 -2.1479 0.0516
O 1.5863 -0.9963 -2.9705
H -1.7741 0.3452 -1.9673

Frequencies (harmonic, cm-1): 16, 41, 74, 135, 152, 201, 259, 340, 364, 398, 407, 423, 526, 548, 573, 591, 654, 703, 753, 830, 858, 859, 950, 978, 994, 1010, 1041, 1059, 1088, 1128, 1144, 1197, 1217, 1237, 1271, 1309, 1325, 1348, 1396, 1399, 1441, 1453, 1506, 1530, 1547, 1615, 1661, 2281, 3052, 3056, 3110, 3116, 3185, 3192, 3210, 3211, 3835
Zero-point energy: 104.1 kcal/mol
Entropy at 298.15 K (vibrations below 60 cm^-1 counted as 60): 435.6 J/(mol K)
Rotational constants (GHz): 2.584, 0.426, 0.411

**N#Cc1ccc(COCOC(F)(F)F)cc1, C10H8F3NO2**

24
N#Cc1ccc(COCOC(F)(F)F)cc1
O 0.0676 1.9167 1.8974
H -1.7820 -1.8711 -0.6666
C 0.6182 -1.0628 -2.9155
C -0.2093 -0.8705 1.2885
N 1.1065 -1.1758 -5.4593
H 2.0176 -0.0180 -0.0158
F -1.2298 2.8099 3.4749
H -1.3132 -1.9843 -3.0978
C -0.0859 2.1764 3.2081
H -0.7719 1.4329 0.1661
H -1.9541 1.8902 1.4393
O -1.2866 0.0241 1.5795
F -0.0651 1.0734 3.9578
C 0.8889 -1.1253 -4.3231
F 0.9179 2.9472 3.5913
H -0.5484 -1.8331 1.6627
C -0.8464 -1.4949 -1.0579
C 1.2918 -0.4532 -0.6898
C -0.5915 -1.5563 -2.4179
C 0.0930 -0.9467 -0.1825
C 1.5621 -0.5098 -2.0514
C -1.0509 1.3333 1.2136
H 2.4919 -0.1288 -2.4472
H 0.6796 -0.5736 1.8456

Frequencies (harmonic, cm-1): 14, 19, 26, 53, 77, 118, 143, 194, 224, 311, 341, 364, 407, 412, 434, 448, 525, 545, 548, 578, 603, 645, 654, 704, 710, 760, 832, 850, 859, 868, 951, 980, 994, 1006, 1042, 1056, 1128, 1133, 1189, 1198, 1216, 1218, 1242, 1252, 1292, 1301, 1322, 1342, 1354, 1403, 1444, 1461, 1511, 1527, 1548, 1615, 1662, 2283, 3066, 3084, 3130, 3165, 3186, 3189, 3211, 3212
Zero-point energy: 107.5 kcal/mol
Entropy at 298.15 K (vibrations below 60 cm^-1 counted as 60): 502.8 J/(mol K)
Rotational constants (GHz): 1.513, 0.205, 0.196

**N#Cc1ccc(COCc2ccccc2)cc1, C15H13NO**

30
N#Cc1ccc(COCc2ccccc2)cc1
C 1.8428 0.7698 -0.5189
H 4.8125 -1.7117 -0.7046
H 1.4735 -0.0685 1.4175
H -0.7781 -1.9320 -0.0214
C -3.2444 -0.5664 1.8530
C -1.6626 -0.0125 -0.3739
C -2.3063 -1.5016 1.4181
C 3.9823 -1.0216 -0.6526
N -4.7073 -1.0754 3.9320
C 3.1769 -0.9836 0.4783
C -3.3917 0.6491 1.1781
H -4.1200 1.3672 1.5254
C -0.8180 0.2918 -1.5856
H -1.4389 0.2994 -2.4806
H -2.1963 -2.4358 1.9489
H -2.7052 1.8577 -0.4535
C 0.6876 1.7331 -0.4571
C -1.5176 -1.2154 0.3108
H 4.3433 -0.1941 -2.6015
H 1.0377 2.7605 -0.5395
C -4.0552 -0.8484 3.0022
C 2.1080 -0.0929 0.5401
C 3.7178 -0.1666 -1.7204
C 2.6557 0.7244 -1.6526
O -0.2256 1.5761 -1.5366
H -0.0564 -0.4845 -1.7043
C -2.6038 0.9175 0.0710
H 2.4436 1.3866 -2.4817
H 0.1696 1.6239 0.5006
H 3.3762 -1.6460 1.3088

Frequencies (harmonic, cm-1): 17, 26, 31, 54, 89, 122, 152, 219, 237, 300, 352, 368, 407, 409, 414, 426, 484, 526, 548, 571, 618, 627, 653, 703, 711, 751, 758, 830, 831, 857, 859, 864, 926, 949, 976, 991, 993, 996, 1009, 1018, 1040, 1048, 1052, 1106, 1124, 1131, 1174, 1195, 1197, 1217, 1235, 1239, 1270, 1298, 1320, 1336, 1345, 1359, 1392, 1408, 1445, 1489, 1500, 1504, 1533, 1546, 1615, 1635, 1655, 1660, 2280, 3021, 3027, 3097, 3102, 3168, 3179, 3183, 3188, 3192, 3197, 3208, 3209, 3211
Zero-point energy: 151.5 kcal/mol
Entropy at 298.15 K (vibrations below 60 cm^-1 counted as 60): 505.5 J/(mol K)
Rotational constants (GHz): 1.050, 0.235, 0.207

**N#Cc1ccc(COCc2ccncc2)cc1, C14H12N2O**

29
N#Cc1ccc(COCc2ccncc2)cc1
H 1.2283 -2.8912 0.7286
C -1.3764 1.8454 2.3530
C -0.3072 1.5572 1.5087
H -1.6429 -0.4722 0.6332
O -0.1232 -0.8220 2.0025
C -0.0554 -1.5357 -0.3263
N 2.9854 -2.6380 -4.6242
C -0.8967 -1.2309 0.8862
C 1.7998 -2.7141 -1.3282
H 0.7014 2.2035 -0.2793
C -0.3204 -0.9260 -1.5488
H -1.4200 -2.1258 1.2184
H 1.2997 0.2624 0.9498
C -0.1083 2.3882 0.4143
C 1.0126 -2.4290 -0.2250
C 1.5192 -2.1031 -2.5540
H -3.0225 3.1785 2.7050
N -1.9960 3.7473 1.0176
H 2.6272 -3.4043 -1.2535
C 2.3296 -2.3985 -3.7001
C -2.1832 2.9371 2.0659
C -0.9689 3.4643 0.2162
H 0.2512 -0.7359 -3.6154
H -0.8292 4.1249 -0.6298
H -1.5806 1.2212 3.2119
H 1.1634 0.5450 2.6903
C 0.5938 0.3804 1.7773
C 0.4567 -1.2078 -2.6657
H -1.1374 -0.2209 -1.6285

Frequencies (harmonic, cm-1): 16, 25, 29, 53, 89, 124, 152, 215, 237, 297, 350, 369, 383, 407, 415, 427, 490, 526, 548, 573, 621, 654, 676, 703, 750, 754, 807, 830, 850, 859, 860, 892, 948, 976, 982, 994, 997, 1006, 1008, 1040, 1054, 1089, 1106, 1127, 1133, 1197, 1218, 1234, 1238, 1249, 1253, 1278, 1307, 1323, 1346, 1362, 1393, 1409, 1444, 1448, 1500, 1503, 1530, 1547, 1614, 1616, 1649, 1661, 2281, 3024, 3029, 3103, 3104, 3170, 3175, 3181, 3188, 3191, 3198, 3208, 3211
Zero-point energy: 144.1 kcal/mol
Entropy at 298.15 K (vibrations below 60 cm^-1 counted as 60): 504.4 J/(mol K)
Rotational constants (GHz): 1.054, 0.233, 0.205

**NC(=O)COCC=O, C4H7NO3**

15
NC(=O)COCC=O
H 3.0559 0.7098 0.0317
C 1.0652 0.4466 -0.8853
O 2.1216 -0.8936 0.8077
O 0.1053 -0.5633 -1.0156
N -0.8010 -0.5619 1.5218
C -1.6475 -0.0091 0.6311
O -2.6918 0.5465 0.9168
H -1.4293 0.8142 -1.3194
H -1.8657 -0.8951 -1.2825
C 2.1713 0.0502 0.0601
C -1.2295 -0.1388 -0.8272
H 0.0426 -1.0268 1.2255
H 1.5164 0.6765 -1.8565
H 0.6393 1.3817 -0.5005
H -1.0531 -0.5369 2.4925

Frequencies (harmonic, cm-1): 61, 70, 114, 181, 224, 306, 370, 433, 500, 535, 568, 720, 727, 760, 868, 875, 1022, 1052, 1106, 1113, 1190, 1293, 1300, 1367, 1401, 1407, 1411, 1472, 1486, 1630, 1769, 1793, 2946, 2998, 3041, 3059, 3125, 3549, 3710
Zero-point energy: 73.7 kcal/mol
Entropy at 298.15 K (vibrations below 60 cm^-1 counted as 60): 381.9 J/(mol K)
Rotational constants (GHz): 3.903, 1.362, 1.123